# Computed electron affinities of radicals (gas phase, 298.15 K, ±0.02 eV)

| radical | anion | electron affinity (eV) |
| --- | --- | --- |
| [NH]c1c[nH]c2cc(Br)ccc12 | [NH-]c1c[nH]c2cc(Br)ccc12 | 1.288 |
| [NH]Nc1nnnn1CN | [NH-]Nc1nnnn1CN | 1.458 |
| CN(C)C(C)([NH])O | CN(C)C(C)([NH-])O | 1.549 |
| O=C[CH]CCC1CC1 | O=C[CH-]CCC1CC1 | 1.781 |
| NCn1nnnc1[N]N | NCn1nnnc1[N-]N | 1.909 |
| [CH2]C(=O)OCC(C)COC(C)=O | [CH2-]C(=O)OCC(C)COC(C)=O | 1.920 |
| NC1=C[N]c2cc(Br)ccc21 | Nc1c[n-]c2cc(Br)ccc12 | 2.140 |
| CN(C)C(C)(N)[O] | CN(C)C(C)(N)[O-] | 2.296 |
| CC#CCC(=N)OCCC[O] | CC#CCC(=N)OCCC[O-] | 2.330 |
| [CH2]C(=O)c1cc(F)on1 | [CH2-]C(=O)c1cc(F)on1 | 2.385 |
| [NH]Cn1nnnc1NN | [NH-]Cn1nnnc1NN | 2.458 |
| O=C([CH]Cc1ccccc1)OC(=O)CCF | O=C([CH-]Cc1ccccc1)OC(=O)CCF | 2.580 |
| O=C([CH]CF)OC(=O)CCc1ccccc1 | O=C([CH-]CF)OC(=O)CCc1ccccc1 | 2.971 |
| [NH]C(=O)c1cccc(NCBr)c1 | [NH-]C(=O)c1cccc(NCBr)c1 | 3.205 |
| [O]c1ncc(Cl)cn1 | [O-]c1ncc(Cl)cn1 | 3.414 |